Deprotonation enthalpies, computed (isolated molecules, 298.15 K, ±2 kJ/mol):

N#Cc1ncc(NC(=O)C23CCCCC2NCCC3)[nH]1:

ion formed,atom,deprotonation enthalpy (kJ/mol)
N#Cc1ncc([N-]C(=O)C23CCCCC2NCCC3)[nH]1,N,1358.1
N#Cc1ncc(NC(=O)C23CCCCC2NCCC3)[n-]1,N,1366.7

CC(=O)ON1CCOC(C(F)(F)F)C1:

ion formed,atom,deprotonation enthalpy (kJ/mol)
[CH2-]C(=O)ON1CCOC(C(F)(F)F)C1,C,1516.9

N#CCC(=O)NCN:

ion formed,atom,deprotonation enthalpy (kJ/mol)
N#C[CH-]C(=O)NCN,C,1429.0
N#CCC(=O)[N-]CN,N,1446.6
N#CCC(=O)NC[NH-],N,1572.6

Cc1cncc(C)c1O:

ion formed,atom,deprotonation enthalpy (kJ/mol)
Cc1cncc(C)c1[O-],O,1418.0